Conformers, computed (gas phase, atoms numbered as in the SMILES, hydrogens last, machine-learned potential, ±0.4 kJ/mol)

N#CO[C@H](F)[C@@H]1C[N@@]1CC(N)=O

conformer	shape	ΔE (kJ/mol)
1	C2-O3-C4-F5 -154°; O3-C4-C6-C7 31°; C7-N8-C9-C10 159°; N8-C9-C10-N11 23°; C9-C10-N11-H19 7°	0.0
2	C2-O3-C4-F5 -70°; O3-C4-C6-C7 -95°; C7-N8-C9-C10 160°; N8-C9-C10-N11 15°; C9-C10-N11-H19 -180°	4.9
3	C2-O3-C4-F5 -72°; O3-C4-C6-C7 -89°; C7-N8-C9-C10 -94°; N8-C9-C10-N11 -18°; C9-C10-N11-H19 -3°	5.1
4	C2-O3-C4-F5 -72°; O3-C4-C6-C7 141°; C7-N8-C9-C10 162°; N8-C9-C10-N11 20°; C9-C10-N11-H19 -178°	7.3
5	C2-O3-C4-F5 -166°; O3-C4-C6-C7 -90°; C7-N8-C9-C10 159°; N8-C9-C10-N11 19°; C9-C10-N11-H19 -3°	7.8

N#CO[C@H](c1ccc(S(N)(=O)=O)nc1)[C@@H]1CCCN1

conformer	shape	ΔE (kJ/mol)
1	C2-O3-C4-C5 -64°; O3-C4-C5-C6 -44°; C7-C8-S9-N10 -124°; C8-S9-N10-H23 -103°; O3-C4-C15-C16 -170°	0.0
2	C2-O3-C4-C5 -66°; O3-C4-C5-C6 -39°; C7-C8-S9-N10 -126°; C8-S9-N10-H23 -104°; O3-C4-C15-C16 -64°	0.1
3	C2-O3-C4-C5 -63°; O3-C4-C5-C6 137°; C7-C8-S9-N10 -125°; C8-S9-N10-H23 122°; O3-C4-C15-C16 -59°	0.4
4	C2-O3-C4-C5 -149°; O3-C4-C5-C6 -19°; C7-C8-S9-N10 -126°; C8-S9-N10-H23 -104°; O3-C4-C15-C16 51°	5.9

N#CO[C@]1(N)CC[C@H](Cl)Cc2[nH]nnc21

conformer	shape	ΔE (kJ/mol)
1	C2-O3-C4-N5 52°; O3-C4-N5-H16 -61°	0.0
2	C2-O3-C4-N5 -151°; O3-C4-N5-H16 -54°	1.1
3	C2-O3-C4-N5 -54°; O3-C4-N5-H16 79°	2.7
4	C2-O3-C4-N5 -174°; O3-C4-N5-H16 -55°	6.8
5	C2-O3-C4-N5 -41°; O3-C4-N5-H16 -58°	14.6

N#CO[C@H]1[C@@H](N)[C@H]([N+](=O)[O-])CCS[C@H]1NO

conformer	shape	ΔE (kJ/mol)
1	C2-O3-C4-C5 150°; C4-C5-N6-H19 73°; C5-C7-N8-O9 -54°; S13-C14-N15-O16 -158°; C14-N15-O16-H28 -122°; hydrogen bond O16-H···N1 2.28 Å	0.0
2	C2-O3-C4-C5 164°; C4-C5-N6-H19 -165°; C5-C7-N8-O9 -53°; S13-C14-N15-O16 -175°; C14-N15-O16-H28 125°	16.2
3	C2-O3-C4-C5 -58°; C4-C5-N6-H19 -78°; C5-C7-N8-O9 60°; S13-C14-N15-O16 50°; C14-N15-O16-H28 118°; hydrogen bond O16-H···N1 2.22 Å	17.3
4	C2-O3-C4-C5 144°; C4-C5-N6-H19 169°; C5-C7-N8-O9 -73°; S13-C14-N15-O16 -171°; C14-N15-O16-H28 -122°	19.3
5	C2-O3-C4-C5 167°; C4-C5-N6-H19 74°; C5-C7-N8-O9 -51°; S13-C14-N15-O16 -61°; C14-N15-O16-H28 -125°	21.3

N#CO[C@H]1SCC[C@]2(NC(=O)c3ccon3)CCCC[C@H]12

conformer	shape	ΔE (kJ/mol)
1	C2-O3-C4-S5 58°; C7-C8-N9-C10 -59°; C8-N9-C10-O11 1°; N9-C10-C12-C13 -178°; O3 on C4 axial; N9 on C8 axial; C17 on C8 equatorial; C20 on C21 axial; C7 on C8 axial; N9 on C8 equatorial; C4 on C21 equatorial; hydrogen bond N9-H···O3 2.11 Å	0.0
2	C2-O3-C4-S5 154°; C7-C8-N9-C10 177°; C8-N9-C10-O11 5°; N9-C10-C12-C13 174°; O3 on C4 axial; N9 on C8 axial; C17 on C8 equatorial; C20 on C21 axial; C7 on C8 axial; N9 on C8 equatorial; C4 on C21 equatorial	9.2
3	C2-O3-C4-S5 48°; C7-C8-N9-C10 -57°; C8-N9-C10-O11 -4°; N9-C10-C12-C13 -32°; O3 on C4 axial; N9 on C8 axial; C17 on C8 equatorial; C20 on C21 axial; C7 on C8 axial; N9 on C8 equatorial; C4 on C21 equatorial; hydrogen bond N9-H···O3 2.08 Å	22.0

N#CO[C@H]1SCC[C@@]2(NC(=O)c3ccon3)CCCC[C@H]12

conformer	shape	ΔE (kJ/mol)
1	C2-O3-C4-S5 -73°; C7-C8-N9-C10 -81°; C8-N9-C10-O11 1°; N9-C10-C12-C13 -178°; O3 on C4 equatorial; N9 on C8 axial; C17 on C8 equatorial; C20 on C21 equatorial; C7 on C8 equatorial; N9 on C8 axial; C4 on C21 equatorial	0.0
2	C2-O3-C4-S5 64°; C7-C8-N9-C10 60°; C8-N9-C10-O11 -1°; N9-C10-C12-C13 177°	1.9
3	C2-O3-C4-S5 -65°; C7-C8-N9-C10 -61°; C8-N9-C10-O11 -4°; N9-C10-C12-C13 -179°	3.4
4	C2-O3-C4-S5 87°; C7-C8-N9-C10 -80°; C8-N9-C10-O11 0°; N9-C10-C12-C13 -179°; O3 on C4 equatorial; N9 on C8 axial; C17 on C8 equatorial; C20 on C21 equatorial; C7 on C8 equatorial; N9 on C8 axial; C4 on C21 equatorial	5.6
5	C2-O3-C4-S5 120°; C7-C8-N9-C10 -81°; C8-N9-C10-O11 0°; N9-C10-C12-C13 179°; O3 on C4 equatorial; N9 on C8 axial; C17 on C8 equatorial; C20 on C21 equatorial; C7 on C8 equatorial; N9 on C8 axial; C4 on C21 equatorial	6.0